## Bonds broken and formed, computed (gas phase, 298.15 K, bond dissociation enthalpies in kcal/mol, ±0.5 kcal/mol)

CC(=O)C1CC(CN)CO1 + hydrogen bromide, Br -> CC(=O)C1CC(Br)CO1 + methylamine, CN; broken C-C in CC(=O)C1CC(CN)CO1 80.8, Br-H in hydrogen bromide, Br 87.2; formed C-Br in CC(=O)C1CC(Br)CO1 69.5, C-H in methylamine, CN 92.7; ΔH 168.0 - 162.2 = 5.8 kcal/mol